Isomers (computed, gas phase, 298.15 K)

**C16H25N4OP (±0.3 kcal/mol)**

isomer,enthalpy above the lowest of these (kcal/mol)
C#C[C@@]1([P@@](C)CCN)CN[C@@H]1CNc1ccc(COC)nc1,2.3
C#C[C@@]1([P@@](C)CCN)CN[C@H]1CNc1ccc(COC)nc1,1.8
C#C[C@@]1([P@](C)CCN)CN[C@@H]1CNc1ccc(COC)nc1,1.1
C#C[C@@]1([P@](C)CCN)CN[C@H]1CNc1ccc(COC)nc1,0.0

**C13H22O4S (±0.3 kcal/mol)**

isomer,enthalpy above the lowest of these (kcal/mol)
COC(=O)[C@@H]1CCC[C@@H]2CCC[C@@]2(S(C)(=O)=O)C1,5.2
COC(=O)[C@@H]1CCC[C@H]2CCC[C@]2(S(C)(=O)=O)C1,4.5
COC(=O)[C@@H]1CCC[C@H]2CCC[C@@]2(S(C)(=O)=O)C1,0.5
COC(=O)[C@@H]1CCC[C@@H]2CCC[C@]2(S(C)(=O)=O)C1,0.0

**C12H17Cl (±0.6 kcal/mol)**

isomer,enthalpy above the lowest of these (kcal/mol)
CC(C)CCCc1ccc(Cl)cc1,3.8
CC(C)(C)CCc1ccc(Cl)cc1,1.7
CC(C)(C)CCc1cccc(Cl)c1,1.4
CC(C)(C)[C@@H](Cl)Cc1ccccc1,0.6
CC(C)[C@@H](Cl)CCc1ccccc1,0.5
CCc1ccc(C(C)(C)C)cc1Cl,0.0